Conformers, computed (isolated molecules, atoms numbered as in the SMILES, hydrogens last, ±0.004 eV):

**C#CCCBC(=O)OC**

conformer: shape | energy above the lowest (eV)
1: C2-C3-C4-B5 63°; C3-C4-B5-C6 0°; C4-B5-C6-O7 68°; B5-C6-O8-C9 177° | 0.000
2: C2-C3-C4-B5 63°; C3-C4-B5-C6 -176°; C4-B5-C6-O7 -84°; B5-C6-O8-C9 180° | 0.031
3: C2-C3-C4-B5 63°; C3-C4-B5-C6 -168°; C4-B5-C6-O7 90°; B5-C6-O8-C9 -179° | 0.042
4: C2-C3-C4-B5 -180°; C3-C4-B5-C6 -180°; C4-B5-C6-O7 0°; B5-C6-O8-C9 180° | 0.151
5: C2-C3-C4-B5 -180°; C3-C4-B5-C6 180°; C4-B5-C6-O7 180°; B5-C6-O8-C9 180° | 0.163

**C#CCCBCOC**

1: C2-C3-C4-B5 63°; C3-C4-B5-C6 -177°; C4-B5-C6-O7 1°; B5-C6-O7-C8 -179° | 0.000
2: C2-C3-C4-B5 180°; C3-C4-B5-C6 179°; C4-B5-C6-O7 0°; B5-C6-O7-C8 -180° | 0.010
3: C2-C3-C4-B5 -56°; C3-C4-B5-C6 -58°; C4-B5-C6-O7 -4°; B5-C6-O7-C8 179° | 0.025
4: C2-C3-C4-B5 -68°; C3-C4-B5-C6 -8°; C4-B5-C6-O7 -175°; B5-C6-O7-C8 -179° | 0.051
5: C2-C3-C4-B5 180°; C3-C4-B5-C6 0°; C4-B5-C6-O7 -180°; B5-C6-O7-C8 180° | 0.065

**C#CCCBCc1ccccc1**

1: C2-C3-C4-B5 -64°; C3-C4-B5-C6 -12°; C4-B5-C6-C7 -92°; B5-C6-C7-C8 102° | 0.000
2: C2-C3-C4-B5 174°; C3-C4-B5-C6 145°; C4-B5-C6-C7 -92°; B5-C6-C7-C8 -83° | 0.003
3: C2-C3-C4-B5 -64°; C3-C4-B5-C6 165°; C4-B5-C6-C7 3°; B5-C6-C7-C8 83° | 0.006
4: C2-C3-C4-B5 180°; C3-C4-B5-C6 -180°; C4-B5-C6-C7 0°; B5-C6-C7-C8 -89° | 0.019
5: C2-C3-C4-B5 -67°; C3-C4-B5-C6 -10°; C4-B5-C6-C7 -176°; B5-C6-C7-C8 -88° | 0.044

**C#CCCBc1ccc(C(F)(F)F)cc1**

1: C2-C3-C4-B5 63°; C3-C4-B5-C6 -155°; C4-B5-C6-C7 -176°; C8-C9-C10-F11 -93° | 0.000
2: C2-C3-C4-B5 64°; C3-C4-B5-C6 -153°; C4-B5-C6-C7 7°; C8-C9-C10-F11 42° | 0.001
3: C2-C3-C4-B5 -177°; C3-C4-B5-C6 -173°; C4-B5-C6-C7 -179°; C8-C9-C10-F11 -12° | 0.010
4: C2-C3-C4-B5 180°; C3-C4-B5-C6 -180°; C4-B5-C6-C7 0°; C8-C9-C10-F11 151° | 0.011
5: C2-C3-C4-B5 -175°; C3-C4-B5-C6 -164°; C4-B5-C6-C7 4°; C8-C9-C10-F11 -148° | 0.013

**C=C(C)BCCC**

1: C1-C2-B4-C5 -179°; C2-B4-C5-C6 -164°; B4-C5-C6-C7 67° | 0.000
2: C1-C2-B4-C5 180°; C2-B4-C5-C6 -179°; B4-C5-C6-C7 -180° | 0.004
3: C1-C2-B4-C5 176°; C2-B4-C5-C6 -94°; B4-C5-C6-C7 -179° | 0.032
4: C1-C2-B4-C5 174°; C2-B4-C5-C6 -83°; B4-C5-C6-C7 -64° | 0.067

**C=C(C)BCCC(=O)O**

1: C1-C2-B4-C5 169°; C2-B4-C5-C6 142°; B4-C5-C6-C7 -60°; C5-C6-C7-O8 -152°; C6-C7-O9-H20 177° | 0.000
2: C1-C2-B4-C5 -179°; C2-B4-C5-C6 178°; B4-C5-C6-C7 -178°; C5-C6-C7-O8 94°; C6-C7-O9-H20 177° | 0.042
3: C1-C2-B4-C5 174°; C2-B4-C5-C6 -93°; B4-C5-C6-C7 -180°; C5-C6-C7-O8 101°; C6-C7-O9-H20 178° | 0.090
4: C1-C2-B4-C5 -5°; C2-B4-C5-C6 152°; B4-C5-C6-C7 176°; C5-C6-C7-O8 114°; C6-C7-O9-H20 179° | 0.110